## Computed bond dissociation enthalpies (isolated molecules, 298.15 K, ±2 kJ/mol)

### C[Si](C)(C)c1ncon1

| bond | radicals formed | bond dissociation enthalpy (kJ/mol) |
| --- | --- | --- |
| C-H | C[Si](C)(C)c1n[c]on1 + [H] | 495.1 |
| C-Si | C[Si](C)C + [c]1ncon1 | 469.7 |
| C-H | [CH2][Si](C)(C)c1ncon1 + [H] | 425.1 |
| C-Si | [CH3] + C[Si](C)c1ncon1 | 384.9 |

### C[Si](C)(C)c1ncsc1COC1CCC2(F)CCSCCC2OC1

| bond | radicals formed | bond dissociation enthalpy (kJ/mol) |
| --- | --- | --- |
| C-H | C[Si](C)(C)c1n[c]sc1COC1CCC2(F)CCSCCC2OC1 + [H] | 464.6 |
| C-F | C[Si](C)(C)c1ncsc1COC1CC[C]2CCSCCC2OC1 + [F] | 460.9 |
| C-Si | C[Si](C)C + FC12CCSCCC1OCC(OCc1[c]ncs1)CC2 | 453.5 |
| C-C | C[Si](C)(C)c1[c]scn1 + [CH2]OC1CCC2(F)CCSCCC2OC1 | 441.5 |
| C-H | C[Si](C)(C)c1ncsc1COC1[CH]CC2(F)CCSCCC2OC1 + [H] | 424.6 |
| C-H | [CH2][Si](C)(C)c1ncsc1COC1CCC2(F)CCSCCC2OC1 + [H] | 423.8 |
| C-H | C[Si](C)(C)c1ncsc1COC1C[CH]C2(F)CCSCCC2OC1 + [H] | 418.5 |
| C-H | C[Si](C)(C)c1ncsc1COC1CCC2(F)[CH]CSCCC2OC1 + [H] | 413.1 |
| C-H | C[Si](C)(C)c1ncsc1COC1CCC2(F)CCSC[CH]C2OC1 + [H] | 410.9 |
| C-H | C[Si](C)(C)c1ncsc1COC1[CH]OC2CCSCCC2(F)CC1 + [H] | 408.4 |
| C-H | C[Si](C)(C)c1ncsc1CO[C]1CCC2(F)CCSCCC2OC1 + [H] | 400.7 |
| C-H | C[Si](C)(C)c1ncsc1COC1CCC2(F)CCSCC[C]2OC1 + [H] | 399.5 |
| C-Si | [CH3] + C[Si](C)c1ncsc1COC1CCC2(F)CCSCCC2OC1 | 385.2 |
| C-H | C[Si](C)(C)c1ncsc1COC1CCC2(F)CCS[CH]CC2OC1 + [H] | 384.6 |
| C-H | C[Si](C)(C)c1ncsc1COC1CCC2(F)C[CH]SCCC2OC1 + [H] | 381.4 |
| C-O | C[Si](C)(C)c1ncsc1C[O] + FC12CC[CH]COC1CCSCC2 | 370.1 |
| C-H | C[Si](C)(C)c1ncsc1[CH]OC1CCC2(F)CCSCCC2OC1 + [H] | 353.2 |
| C-O | [CH2]c1scnc1[Si](C)(C)C + [O]C1CCC2(F)CCSCCC2OC1 | 304.7 |

### C[Si](C)(C)c1ncsc1S(N)(=O)=O

| bond | radicals formed | bond dissociation enthalpy (kJ/mol) |
| --- | --- | --- |
| C-H | C[Si](C)(C)c1n[c]sc1S(N)(=O)=O + [H] | 463.2 |
| C-Si | C[Si](C)C + NS(=O)(=O)c1[c]ncs1 | 458.8 |
| N-H | C[Si](C)(C)c1ncsc1S([NH])(=O)=O + [H] | 447.8 |
| C-H | [CH2][Si](C)(C)c1ncsc1S(N)(=O)=O + [H] | 419.4 |
| C-Si | [CH3] + C[Si](C)c1ncsc1S(N)(=O)=O | 385.5 |
| C-S | C[Si](C)(C)c1[c]scn1 + N[S](=O)=O | 363.6 |
| N-S | C[Si](C)(C)c1ncsc1[S](=O)=O + [NH2] | 326.0 |